## Effects of one substituent (calculated, gas phase, 298.15 K, machine-learned potential, ±2 kJ/mol)

### Bond dissociation enthalpy

{"substituent": "phenyl", "molecule": "FC(F)(F)c1ccccc1-c1ccccc1", "product": "FC(F)(F)c1ccc[c]c1-c1ccccc1 + [H]", "bond_dissociation_enthalpy_kj_per_mol": 473.9}
{"substituent": "methylthio", "molecule": "CSc1ccccc1C(F)(F)F", "product": "CSc1[c]cccc1C(F)(F)F + [H]", "bond_dissociation_enthalpy_kj_per_mol": 475.2}
{"substituent": "methoxy", "molecule": "COc1ccccc1C(F)(F)F", "product": "COc1[c]cccc1C(F)(F)F + [H]", "bond_dissociation_enthalpy_kj_per_mol": 472.7}
{"substituent": "benzyl", "molecule": "FC(F)(F)c1ccccc1Cc1ccccc1", "product": "FC(F)(F)c1ccc[c]c1Cc1ccccc1 + [H]", "bond_dissociation_enthalpy_kj_per_mol": 473.4}
{"substituent": "fluoro", "molecule": "Fc1ccccc1C(F)(F)F", "product": "Fc1[c]cccc1C(F)(F)F + [H]", "bond_dissociation_enthalpy_kj_per_mol": 484.5}
{"substituent": "carbamoyl", "molecule": "NC(=O)c1ccccc1C(F)(F)F", "product": "NC(=O)c1[c]cccc1C(F)(F)F + [H]", "bond_dissociation_enthalpy_kj_per_mol": 472.9}
{"substituent": "cyano", "molecule": "N#Cc1ccccc1C(F)(F)F", "product": "N#Cc1[c]cccc1C(F)(F)F + [H]", "bond_dissociation_enthalpy_kj_per_mol": 481.4}
{"substituent": "cyclopropyl", "molecule": "FC(F)(F)c1ccccc1C1CC1", "product": "FC(F)(F)c1ccc[c]c1C1CC1 + [H]", "bond_dissociation_enthalpy_kj_per_mol": 467.9}
{"substituent": "dimethylamino", "molecule": "CN(C)c1ccccc1C(F)(F)F", "product": "CN(C)c1[c]cccc1C(F)(F)F + [H]", "bond_dissociation_enthalpy_kj_per_mol": 471.9}
{"substituent": "vinyl", "molecule": "C=Cc1ccccc1C(F)(F)F", "product": "C=Cc1[c]cccc1C(F)(F)F + [H]", "bond_dissociation_enthalpy_kj_per_mol": 470.8}
{"substituent": "aminomethyl", "molecule": "NCc1ccccc1C(F)(F)F", "product": "NCc1[c]cccc1C(F)(F)F + [H]", "bond_dissociation_enthalpy_kj_per_mol": 472.2}
{"substituent": "hydroxy", "molecule": "Oc1ccccc1C(F)(F)F", "product": "Oc1[c]cccc1C(F)(F)F + [H]", "bond_dissociation_enthalpy_kj_per_mol": 477.6}

### Deprotonation enthalpy

{"substituent": "trifluoromethyl", "molecule": "O=[N+]([O-])CNS(=O)(=O)CC(F)(F)F", "product": "O=[N+]([O-])CNS(=O)(=O)[CH-]C(F)(F)F", "deprotonation_enthalpy_kj_per_mol": 1420.5}
{"substituent": "acetamido", "molecule": "CC(=O)NCS(=O)(=O)NC[N+](=O)[O-]", "product": "CC(=O)N[CH-]S(=O)(=O)NC[N+](=O)[O-]", "deprotonation_enthalpy_kj_per_mol": 1468.7}
{"substituent": "dimethylamino", "molecule": "CN(C)CS(=O)(=O)NC[N+](=O)[O-]", "product": "CN(C)[CH-]S(=O)(=O)NC[N+](=O)[O-]", "deprotonation_enthalpy_kj_per_mol": 1508.4}
{"substituent": "bromo", "molecule": "O=[N+]([O-])CNS(=O)(=O)CBr", "product": "O=[N+]([O-])CNS(=O)(=O)[CH-]Br", "deprotonation_enthalpy_kj_per_mol": 1457.2}
{"substituent": "vinyl", "molecule": "C=CCS(=O)(=O)NC[N+](=O)[O-]", "product": "C=C[CH-]S(=O)(=O)NC[N+](=O)[O-]", "deprotonation_enthalpy_kj_per_mol": 1445.5}
{"substituent": "acetyl", "molecule": "CC(=O)CS(=O)(=O)NC[N+](=O)[O-]", "product": "CC(=O)[CH-]S(=O)(=O)NC[N+](=O)[O-]", "deprotonation_enthalpy_kj_per_mol": 1391.0}
{"substituent": "isopropyl", "molecule": "CC(C)CS(=O)(=O)NC[N+](=O)[O-]", "product": "CC(C)[CH-]S(=O)(=O)NC[N+](=O)[O-]", "deprotonation_enthalpy_kj_per_mol": 1493.2}
{"substituent": "mercapto", "molecule": "O=[N+]([O-])CNS(=O)(=O)CS", "product": "O=[N+]([O-])CNS(=O)(=O)[CH-]S", "deprotonation_enthalpy_kj_per_mol": 1457.3}
{"substituent": "methoxy", "molecule": "COCS(=O)(=O)NC[N+](=O)[O-]", "product": "CO[CH-]S(=O)(=O)NC[N+](=O)[O-]", "deprotonation_enthalpy_kj_per_mol": 1506.2}
{"substituent": "ethynyl", "molecule": "C#CCS(=O)(=O)NC[N+](=O)[O-]", "product": "C#C[CH-]S(=O)(=O)NC[N+](=O)[O-]", "deprotonation_enthalpy_kj_per_mol": 1431.3}
{"substituent": "H", "molecule": "CS(=O)(=O)NC[N+](=O)[O-]", "product": "[CH2-]S(=O)(=O)NC[N+](=O)[O-]", "deprotonation_enthalpy_kj_per_mol": 1492.1}
{"substituent": "methylthio", "molecule": "CSCS(=O)(=O)NC[N+](=O)[O-]", "product": "CS[CH-]S(=O)(=O)NC[N+](=O)[O-]", "deprotonation_enthalpy_kj_per_mol": 1446.0}